Electron affinities of radicals, computed (gas phase, 298.15 K, from a machine-learned potential, ±0.4 kcal/mol)

radical: anion; electron affinity (kcal/mol)
[O]C(=O)C#[N+][O-]: O=C([O-])C#[N+][O-]; 105.9
CCc1cc([S])nnn1: CCc1cc([S-])nnn1; 77.2